# Reaction enthalpies from bond strengths (computed, gas phase, 298.15 K, bond dissociation enthalpies in kJ/mol, from a machine-learned potential, ±2 kJ/mol)

CCC(Cl)Cc1ccccc1 + S -> Sc1ccccc1 + CCC(C)Cl: ΔH 19 kJ/mol
  broken: C-C in CCC(Cl)Cc1ccccc1 430, S-H in S 380
  formed: C-S in Sc1ccccc1 366, C-H in CCC(C)Cl 425

OCCCCCc1ccccc1 + ClCl -> OCCl + ClCCCCc1ccccc1: ΔH -103 kJ/mol
  broken: C-C in OCCCCCc1ccccc1 359, Cl-Cl in ClCl 242
  formed: C-Cl in OCCl 348, C-Cl in ClCCCCc1ccccc1 356